**Calculated vibrations (gas phase, harmonic)**

**C#C[C@H]1ON(CO)CC[C@]2(C[C@H](N)c3cnc[nH]3)CCCC[C@H]12, C17H26N4O2**

Frequencies (harmonic, cm-1): 17, 35, 39, 58, 79, 100, 102, 130, 143, 162, 176, 178, 210, 214, 239, 253, 260, 277, 315, 330, 351, 358, 378, 404, 425, 433, 438, 444, 483, 495, 516, 542, 548, 554, 586, 638, 641, 673, 674, 678, 704, 731, 763, 808, 814, 828, 843, 855, 860, 876, 890, 916, 929, 936, 945, 977, 983, 987, 1016, 1019, 1034, 1035, 1055, 1060, 1070, 1091, 1105, 1112, 1115, 1121, 1139, 1145, 1160, 1163, 1182, 1196, 1207, 1219, 1232, 1269, 1276, 1285, 1293, 1297, 1310, 1314, 1316, 1329, 1337, 1355, 1369, 1373, 1385, 1388, 1391, 1393, 1400, 1403, 1406, 1418, 1425, 1428, 1445, 1484, 1486, 1494, 1499, 1503, 1506, 1512, 1515, 1519, 1609, 1660, 2174, 3016, 3021, 3026, 3029, 3034, 3044, 3045, 3048, 3056, 3057, 3065, 3067, 3072, 3078, 3086, 3087, 3098, 3107, 3125, 3258, 3261, 3461, 3476, 3562, 3664, 3820
Zero-point energy: 11.588 eV
Entropy at 298.15 K (vibrations below 60 cm^-1 counted as 60): 634.0 J/(mol K)
Rotational constants (GHz): 0.396, 0.151, 0.137

**C#C[C@H]1ON(CO)CC[C@]2(C[C@H](N)c3cnc[nH]3)CCCC[C@@H]12, C17H26N4O2**

Frequencies (harmonic, cm-1): 30, 43, 60, 70, 89, 89, 96, 127, 146, 163, 175, 188, 199, 213, 234, 251, 271, 297, 301, 313, 336, 351, 365, 380, 411, 427, 436, 461, 484, 487, 515, 527, 538, 559, 595, 624, 641, 661, 675, 676, 700, 727, 746, 804, 826, 827, 832, 850, 873, 882, 899, 909, 917, 930, 963, 970, 992, 1000, 1010, 1030, 1036, 1053, 1060, 1079, 1093, 1100, 1106, 1109, 1113, 1129, 1137, 1139, 1153, 1174, 1181, 1211, 1214, 1231, 1247, 1257, 1265, 1277, 1284, 1298, 1306, 1313, 1324, 1347, 1351, 1363, 1371, 1380, 1382, 1383, 1388, 1393, 1396, 1402, 1402, 1405, 1424, 1433, 1449, 1478, 1484, 1492, 1492, 1496, 1508, 1513, 1515, 1533, 1614, 1655, 2176, 2999, 3005, 3012, 3019, 3023, 3024, 3026, 3029, 3030, 3032, 3065, 3073, 3075, 3076, 3082, 3085, 3089, 3094, 3094, 3248, 3258, 3459, 3486, 3576, 3661, 3826
Zero-point energy: 11.577 eV
Entropy at 298.15 K (vibrations below 60 cm^-1 counted as 60): 632.9 J/(mol K)
Rotational constants (GHz): 0.298, 0.238, 0.176

**CCOc1c(CN)c(N)cc(OC(F)(F)F)c1S(=O)(=O)CC, C12H17F3N2O4S**

Frequencies (harmonic, cm-1): 33, 47, 56, 62, 68, 71, 81, 98, 121, 144, 165, 178, 202, 221, 231, 244, 247, 260, 269, 275, 287, 310, 324, 330, 358, 362, 383, 419, 440, 463, 498, 511, 532, 547, 570, 608, 625, 632, 657, 664, 688, 722, 741, 752, 785, 793, 820, 827, 868, 874, 890, 910, 993, 997, 1049, 1055, 1064, 1089, 1094, 1122, 1144, 1155, 1176, 1184, 1186, 1193, 1218, 1255, 1266, 1273, 1302, 1311, 1312, 1317, 1339, 1372, 1376, 1403, 1418, 1420, 1438, 1461, 1469, 1492, 1503, 1506, 1511, 1514, 1520, 1528, 1619, 1641, 1652, 1674, 3016, 3036, 3049, 3052, 3065, 3087, 3100, 3126, 3129, 3141, 3143, 3157, 3210, 3492, 3497, 3585, 3658
Zero-point energy: 8.209 eV
Entropy at 298.15 K (vibrations below 60 cm^-1 counted as 60): 653.7 J/(mol K)
Rotational constants (GHz): 0.345, 0.235, 0.160

**O=C[C@H]1CCC[C@@H]1S, C6H10OS**

Frequencies (harmonic, cm-1): 25, 95, 158, 204, 249, 271, 316, 410, 459, 585, 669, 744, 837, 866, 890, 904, 931, 970, 997, 1010, 1061, 1120, 1142, 1170, 1196, 1248, 1263, 1282, 1302, 1332, 1347, 1351, 1380, 1419, 1499, 1500, 1518, 1772, 2703, 2920, 3033, 3037, 3051, 3060, 3084, 3100, 3113, 3119
Zero-point energy: 4.074 eV
Entropy at 298.15 K (vibrations below 60 cm^-1 counted as 60): 381.5 J/(mol K)
Rotational constants (GHz): 1.894, 1.700, 1.017